A relaxed molecule: calculated positions (bohr); atoms in the order of the SMILES, hydrogens last

# C/C(=C/c1ccncc1)c1ccco1

Bonds of each atom but hydrogen, with their lengths:
C1: C2 2.841, H15 2.059, H16 2.054, H17 2.060
C2: C1 2.841, C3 2.541, C10 2.758
C3: C2 2.541, C4 2.784, H18 2.049
C4: C3 2.784, C5 2.636, C9 2.637
C5: C4 2.636, C6 2.626, H19 2.044
C6: C5 2.626, N7 2.522, H20 2.044
N7: C6 2.522, C8 2.527
C8: N7 2.527, C9 2.621, H21 2.046
C9: C4 2.637, C8 2.621, H22 2.041
C10: C2 2.758, C11 2.576, O14 2.590
C11: C10 2.576, C12 2.697, H23 2.031
C12: C11 2.697, C13 2.562, H24 2.032
C13: C12 2.562, O14 2.564, H25 2.030
O14: C10 2.590, C13 2.564

Angles: C1–C2–C3 121°, C1–C2–C10 116°, C3–C2–C10 124°, C2–C3–C4 128°, C3–C4–C5 120°, C3–C4–C9 123°, C5–C4–C9 117°, C4–C5–C6 119°, C5–C6–N7 124°, C6–N7–C8 116°, N7–C8–C9 124°, C4–C9–C8 119°, C2–C10–C11 135°, C2–C10–O14 116°, C11–C10–O14 109°, C10–C11–C12 107°, C11–C12–C13 106°, C12–C13–O14 111°, C10–O14–C13 107°

atom  x (bohr)  y (bohr)  z (bohr)
C1    4.115     4.012     0.854
C2    2.104     2.074     0.334
C3    1.182     1.760     -2.013
C4    -0.870    0.061     -2.820
C5    -0.564    -1.498    -4.923
C6    -2.543    -3.049    -5.680
N7    -4.783    -3.132    -4.524
C8    -5.081    -1.603    -2.534
C9    -3.219    0.002     -1.624
C10   1.343     0.538     2.494
C11   0.502     -1.879    2.792
C12   0.217     -2.279    5.444
C13   0.916     -0.087    6.571
O14   1.623     1.646     4.818
H15   3.470     5.359     2.271
H16   4.594     5.034     -0.862
H17   5.814     3.119     1.602
H18   2.051     2.857     -3.510
H19   1.202     -1.519    -5.952
H20   -2.318    -4.282    -7.295
H21   -6.913    -1.665    -1.626
H22   -3.586    1.190     -0.005
H23   0.136     -3.207    1.299
H24   -0.414    -3.968    6.381
H25   1.016     0.519     8.506